Conformers, calculated (isolated molecules, atoms numbered as in the SMILES, hydrogens last, ±0.1 kcal/mol):

CC(=O)[C@@H]1S[C@@H](C)SC[C@]1(Cl)[C@H](N)CCO

conformer: shape, relative energy (kcal/mol)
- 1: C1-C2-C4-S5 -86°; C9-C10-C12-N13 -173°; C10-C12-N13-H28 -71°; C10-C12-C14-C15 -108°; C12-C14-C15-O16 -175°; C2 on C4 axial; C7 on C6 equatorial; Cl11 on C10 axial; C12 on C10 equatorial, 0.00
- 2: C1-C2-C4-S5 -85°; C9-C10-C12-N13 -180°; C10-C12-N13-H28 67°; C10-C12-C14-C15 -173°; C12-C14-C15-O16 172°; C2 on C4 axial; C7 on C6 equatorial; Cl11 on C10 axial; C12 on C10 equatorial, 0.65
- 3: C1-C2-C4-S5 -95°; C9-C10-C12-N13 -179°; C10-C12-N13-H28 162°; C10-C12-C14-C15 -177°; C12-C14-C15-O16 179°, 2.42
- 4: C1-C2-C4-S5 -114°; C9-C10-C12-N13 172°; C10-C12-N13-H28 159°; C10-C12-C14-C15 160°; C12-C14-C15-O16 -78°; C2 on C4 equatorial; C7 on C6 axial; Cl11 on C10 equatorial; C12 on C10 axial; hydrogen bond N13-H···O3 1.90 Å; hydrogen bond O16-H···N13 2.03 Å, 3.74
- 5: C1-C2-C4-S5 19°; C9-C10-C12-N13 175°; C10-C12-N13-H28 -74°; C10-C12-C14-C15 -86°; C12-C14-C15-O16 -50°; C2 on C4 equatorial; C7 on C6 axial; Cl11 on C10 equatorial; C12 on C10 axial, 3.87

CC(=O)[C@@H]1S[C@H](C)SC[C@@]1(Cl)[C@H](N)CCO

- 1: C1-C2-C4-S5 45°; C9-C10-C12-N13 -165°; C10-C12-N13-H28 50°; C10-C12-C14-C15 -162°; C12-C14-C15-O16 -68°; C2 on C4 equatorial; C7 on C6 equatorial; Cl11 on C10 axial; C12 on C10 equatorial; hydrogen bond O16-H···N13 2.01 Å, 0.00
- 2: C1-C2-C4-S5 54°; C9-C10-C12-N13 179°; C10-C12-N13-H28 -146°; C10-C12-C14-C15 73°; C12-C14-C15-O16 63°; C2 on C4 equatorial; C7 on C6 equatorial; Cl11 on C10 axial; C12 on C10 equatorial; hydrogen bond N13-H···O16 2.26 Å; hydrogen bond O16-H···O3 1.90 Å, 1.49
- 3: C1-C2-C4-S5 42°; C9-C10-C12-N13 -48°; C10-C12-N13-H28 -61°; C10-C12-C14-C15 175°; C12-C14-C15-O16 45°, 2.88
- 4: C1-C2-C4-S5 -83°; C9-C10-C12-N13 74°; C10-C12-N13-H28 -89°; C10-C12-C14-C15 -172°; C12-C14-C15-O16 52°; C2 on C4 equatorial; C7 on C6 equatorial; Cl11 on C10 axial; C12 on C10 equatorial, 2.90
- 5: C1-C2-C4-S5 -48°; C9-C10-C12-N13 -59°; C10-C12-N13-H28 -53°; C10-C12-C14-C15 -170°; C12-C14-C15-O16 -71°; hydrogen bond O16-H···N13 1.99 Å, 2.95

CC(=O)[C@@H]1S[C@H](C)SC[C@]1(Cl)[C@@H](N)CCO

- 1: C1-C2-C4-S5 -113°; C9-C10-C12-N13 -84°; C10-C12-N13-H28 -66°; C10-C12-C14-C15 166°; C12-C14-C15-O16 70°; C2 on C4 equatorial; C7 on C6 equatorial; Cl11 on C10 equatorial; C12 on C10 axial; hydrogen bond N13-H···O3 2.30 Å; hydrogen bond O16-H···N13 1.97 Å, 0.00
- 2: C1-C2-C4-S5 -113°; C9-C10-C12-N13 -85°; C10-C12-N13-H28 -61°; C10-C12-C14-C15 -180°; C12-C14-C15-O16 -44°; C2 on C4 equatorial; C7 on C6 equatorial; Cl11 on C10 equatorial; C12 on C10 axial; hydrogen bond N13-H···O3 2.28 Å, 2.82
- 3: C1-C2-C4-S5 -88°; C9-C10-C12-N13 156°; C10-C12-N13-H28 63°; C10-C12-C14-C15 162°; C12-C14-C15-O16 68°; hydrogen bond N13-H···O3 2.03 Å; hydrogen bond O16-H···N13 1.96 Å, 4.59
- 4: C1-C2-C4-S5 -58°; C9-C10-C12-N13 55°; C10-C12-N13-H28 -70°; C10-C12-C14-C15 174°; C12-C14-C15-O16 73°; C2 on C4 equatorial; C7 on C6 equatorial; Cl11 on C10 equatorial; C12 on C10 axial; hydrogen bond O16-H···N13 1.99 Å, 4.86
- 5: C1-C2-C4-S5 -103°; C9-C10-C12-N13 159°; C10-C12-N13-H28 -48°; C10-C12-C14-C15 -176°; C12-C14-C15-O16 -44°; hydrogen bond N13-H···O3 2.11 Å; hydrogen bond O16-H···N13 2.30 Å, 5.97